Heats of reaction, computed (gas phase, 298.15 K, machine-learned potential, ±2 kJ/mol)

reaction: reaction enthalpy (kJ/mol) | ΔG (kJ/mol)
- O=CC1CCN=N1 + chlorine, ClCl = O=CC1N=NCC1Cl + hydrogen chloride, Cl: -116 | -113
- O=CC1CCN=N1 + hydrogen cyanide, C#N = N#CC(O)C1CCN=N1: -63 | -15
- O=CC1CCN=N1 + methylamine, CN = CN=CC1CCN=N1 + water, O: -26 | -19
- O=CC1CCN=N1 + methanol, CO = COC(O)C1CCN=N1: -61 | -5
- O=CC1CCN=N1 + chlorine, ClCl = O=CC1(Cl)CCN=N1 + hydrogen chloride, Cl: -120 | -117
- O=CC1CCN=N1 + methane, C = formaldehyde, C=O + CC1CCN=N1: 33 | 30
- O=CC1CCN=N1 + hydrogen, [H][H] = OCC1CCN=N1: -85 | -46
- O=CC1CCN=N1 + hydroxylamine, NO = ON=CC1CCN=N1 + water, O: -56 | -49
- C1CC(C2CC2)OC(C2CC2)C1 + chlorine, ClCl = ClC1CC(C2CC2)OC(C2CC2)C1 + hydrogen chloride, Cl: -134 | -133
- C1CC(C2CC2)OC(C2CC2)C1 + hydrogen, [H][H] = CCCC1CCCC(C2CC2)O1: -153 | -122
- C1CC(C2CC2)OC(C2CC2)C1 + chlorine, ClCl = ClC1(C2CC2)CCCC(C2CC2)O1 + hydrogen chloride, Cl: -148 | -143
- C1CC(C2CC2)OC(C2CC2)C1 + hydrogen, [H][H] = CC(C)C1CCCC(C2CC2)O1: -157 | -124